# Computed reaction enthalpies from bond strengths (gas phase, 298.15 K, bond dissociation enthalpies in kJ/mol, ±2 kJ/mol)

C=COCP(C)C + OO (hydrogen peroxide) -> CP(C)CO + C=COO
Broken: C-O in C=COCP(C)C 247.4, O-O in OO (hydrogen peroxide) 209.5
Formed: C-O in CP(C)CO 363.3, O-O in C=COO 91.3
ΔH = 456.9 - 454.6 = 2.3 kJ/mol